## Calculated reaction enthalpies from bond strengths (gas phase, 298.15 K, bond dissociation enthalpies in kJ/mol, ±2 kJ/mol)

Nc1cccc2cc(-c3ccccc3)[nH]c12 + S -> NS + c1ccc(-c2cc3ccccc3[nH]2)cc1: ΔH 59 kJ/mol
  broken: N-C in Nc1cccc2cc(-c3ccccc3)[nH]c12 433, S-H in S 380
  formed: N-S in NS 279, C-H in c1ccc(-c2cc3ccccc3[nH]2)cc1 475

NCCN=CCS + Br -> NBr + CCN=CCS: ΔH 83 kJ/mol
  broken: N-C in NCCN=CCS 364, Br-H in Br 365
  formed: N-Br in NBr 218, C-H in CCN=CCS 428